Conformers (computed, isolated molecules, atoms numbered as in the SMILES, hydrogens last, ±0.4 kJ/mol):

C=C[C@@H](Cl)C[C@H](C=C)c1ccc(N)cc1:

| conformer | shape | relative energy (kJ/mol) |
| --- | --- | --- |
| 1 | C1-C2-C3-Cl4 116°; C2-C3-C5-C6 65°; C3-C5-C6-C7 -178°; C5-C6-C7-C8 -3°; C5-C6-C9-C10 -115° | 0.0 |
| 2 | C1-C2-C3-Cl4 119°; C2-C3-C5-C6 177°; C3-C5-C6-C7 -61°; C5-C6-C7-C8 111°; C5-C6-C9-C10 -120° | 2.8 |
| 3 | C1-C2-C3-Cl4 -4°; C2-C3-C5-C6 172°; C3-C5-C6-C7 -60°; C5-C6-C7-C8 112°; C5-C6-C9-C10 59° | 5.8 |
| 4 | C1-C2-C3-Cl4 -124°; C2-C3-C5-C6 175°; C3-C5-C6-C7 -62°; C5-C6-C7-C8 112°; C5-C6-C9-C10 54° | 6.0 |
| 5 | C1-C2-C3-Cl4 -123°; C2-C3-C5-C6 173°; C3-C5-C6-C7 -68°; C5-C6-C7-C8 -13°; C5-C6-C9-C10 76° | 8.2 |

C[C@@H]1C[C@@](Oc2cc(N)nnn2)(S(C)(=O)=O)[C@@H]2c3ncnnc3[C@@H]12:

| conformer | shape | relative energy (kJ/mol) |
| --- | --- | --- |
| 1 | C3-C4-O5-C6 20°; C4-O5-C6-C7 100°; C7-C8-N9-H32 -169°; C3-C4-S13-C14 172° | 0.0 |
| 2 | C3-C4-O5-C6 -166°; C4-O5-C6-C7 -179°; C7-C8-N9-H32 169°; C3-C4-S13-C14 158° | 0.7 |
| 3 | C3-C4-O5-C6 -167°; C4-O5-C6-C7 180°; C7-C8-N9-H32 -169°; C3-C4-S13-C14 157° | 1.0 |
| 4 | C3-C4-O5-C6 66°; C4-O5-C6-C7 176°; C7-C8-N9-H32 -167°; C3-C4-S13-C14 -42° | 7.4 |

C[C@@H]1C[C@@](Oc2cc(N)nnn2)(S(C)(=O)=O)[C@@H]2c3ncnnc3[C@H]12:

| conformer | shape | relative energy (kJ/mol) |
| --- | --- | --- |
| 1 | C3-C4-O5-C6 -154°; C4-O5-C6-C7 170°; C7-C8-N9-H32 -168°; C3-C4-S13-C14 -169° | 0.0 |
| 2 | C3-C4-O5-C6 61°; C4-O5-C6-C7 179°; C7-C8-N9-H32 -20°; C3-C4-S13-C14 -27° | 0.8 |
| 3 | C3-C4-O5-C6 61°; C4-O5-C6-C7 179°; C7-C8-N9-H32 18°; C3-C4-S13-C14 -28° | 1.3 |
| 4 | C3-C4-O5-C6 42°; C4-O5-C6-C7 -169°; C7-C8-N9-H32 17°; C3-C4-S13-C14 -60° | 5.7 |